Enthalpies of isomers of C12H21F (calculated, gas phase, 298.15 K, from a machine-learned potential, ±1 kJ/mol)

isomer	relative enthalpy (kJ/mol)
CC(C)[C@H]1C[C@@H]2CCC[C@H](F)[C@]21C	38.5
CC(C)[C@H]1C[C@H]2CCC[C@H](F)[C@@]21C	35.7
CC(C)[C@H]1C[C@H]2CCC[C@@H](F)[C@]21C	8.9
CC(C)[C@H]1C[C@H]2CCC[C@H](F)[C@]21C	0.0